Acidities, calculated (isolated molecules, 298.15 K, ±0.5 kcal/mol)

**COC(=O)c1cc(CN)ccn1**

| ion formed | atom | deprotonation enthalpy (kcal/mol) |
| --- | --- | --- |
| COC(=O)c1cc(C[NH-])ccn1 | N | 381.9 |

**COC(=O)c1cc(CO)ccn1**

| ion formed | atom | deprotonation enthalpy (kcal/mol) |
| --- | --- | --- |
| COC(=O)c1cc(C[O-])ccn1 | O | 359.8 |

**COC(=O)c1cc(N)ccn1**

| ion formed | atom | deprotonation enthalpy (kcal/mol) |
| --- | --- | --- |
| COC(=O)c1cc([NH-])ccn1 | N | 352.3 |

**COC(=O)c1cc(OC(C)=O)ccn1**

| ion formed | atom | deprotonation enthalpy (kcal/mol) |
| --- | --- | --- |
| [CH2-]C(=O)Oc1ccnc(C(=O)OC)c1 | C | 352.2 |